Calculated deprotonation enthalpy by substituent (gas phase, 298.15 K, from a machine-learned potential, ±0.6 kcal/mol)

{"substituent": "carboxy", "molecule": "O=C(O)CNc1cccc(C(F)(F)F)c1", "product": "O=C(O)C[N-]c1cccc(C(F)(F)F)c1", "deprotonation_enthalpy_kcal_per_mol": 336.7}
{"substituent": "methylsulfonyl", "molecule": "CS(=O)(=O)CNc1cccc(C(F)(F)F)c1", "product": "CS(=O)(=O)C[N-]c1cccc(C(F)(F)F)c1", "deprotonation_enthalpy_kcal_per_mol": 340.4}
{"substituent": "nitro", "molecule": "O=[N+]([O-])CNc1cccc(C(F)(F)F)c1", "product": "O=[N+]([O-])C[N-]c1cccc(C(F)(F)F)c1", "deprotonation_enthalpy_kcal_per_mol": 341.1}
{"substituent": "cyano", "molecule": "N#CCNc1cccc(C(F)(F)F)c1", "product": "N#CC[N-]c1cccc(C(F)(F)F)c1", "deprotonation_enthalpy_kcal_per_mol": 341.9}
{"substituent": "trifluoromethyl", "molecule": "FC(F)(F)CNc1cccc(C(F)(F)F)c1", "product": "FC(F)(F)C[N-]c1cccc(C(F)(F)F)c1", "deprotonation_enthalpy_kcal_per_mol": 344.1}
{"substituent": "carbamoyl", "molecule": "NC(=O)CNc1cccc(C(F)(F)F)c1", "product": "NC(=O)C[N-]c1cccc(C(F)(F)F)c1", "deprotonation_enthalpy_kcal_per_mol": 346.1}
{"substituent": "hydroxymethyl", "molecule": "OCCNc1cccc(C(F)(F)F)c1", "product": "OCC[N-]c1cccc(C(F)(F)F)c1", "deprotonation_enthalpy_kcal_per_mol": 347.1}
{"substituent": "formyl", "molecule": "O=CCNc1cccc(C(F)(F)F)c1", "product": "O=CC[N-]c1cccc(C(F)(F)F)c1", "deprotonation_enthalpy_kcal_per_mol": 347.9}
{"substituent": "methylthio", "molecule": "CSCNc1cccc(C(F)(F)F)c1", "product": "CSC[N-]c1cccc(C(F)(F)F)c1", "deprotonation_enthalpy_kcal_per_mol": 348.3}
{"substituent": "fluoro", "molecule": "FCNc1cccc(C(F)(F)F)c1", "product": "FC[N-]c1cccc(C(F)(F)F)c1", "deprotonation_enthalpy_kcal_per_mol": 349.0}
{"substituent": "acetamido", "molecule": "CC(=O)NCNc1cccc(C(F)(F)F)c1", "product": "CC(=O)NC[N-]c1cccc(C(F)(F)F)c1", "deprotonation_enthalpy_kcal_per_mol": 349.8}
{"substituent": "acetoxy", "molecule": "CC(=O)OCNc1cccc(C(F)(F)F)c1", "product": "CC(=O)OC[N-]c1cccc(C(F)(F)F)c1", "deprotonation_enthalpy_kcal_per_mol": 350.1}
{"substituent": "hydroxy", "molecule": "OCNc1cccc(C(F)(F)F)c1", "product": "OC[N-]c1cccc(C(F)(F)F)c1", "deprotonation_enthalpy_kcal_per_mol": 350.8}
{"substituent": "tert-butyl", "molecule": "CC(C)(C)CNc1cccc(C(F)(F)F)c1", "product": "CC(C)(C)C[N-]c1cccc(C(F)(F)F)c1", "deprotonation_enthalpy_kcal_per_mol": 352.0}
{"substituent": "amino", "molecule": "NCNc1cccc(C(F)(F)F)c1", "product": "NC[N-]c1cccc(C(F)(F)F)c1", "deprotonation_enthalpy_kcal_per_mol": 352.7}
{"substituent": "methoxycarbonyl", "molecule": "COC(=O)CNc1cccc(C(F)(F)F)c1", "product": "COC(=O)C[N-]c1cccc(C(F)(F)F)c1", "deprotonation_enthalpy_kcal_per_mol": 352.8}
{"substituent": "isopropyl", "molecule": "CC(C)CNc1cccc(C(F)(F)F)c1", "product": "CC(C)C[N-]c1cccc(C(F)(F)F)c1", "deprotonation_enthalpy_kcal_per_mol": 353.7}
{"substituent": "cyclopropyl", "molecule": "FC(F)(F)c1cccc(NCC2CC2)c1", "product": "FC(F)(F)c1cccc([N-]CC2CC2)c1", "deprotonation_enthalpy_kcal_per_mol": 353.8}
{"substituent": "ethyl", "molecule": "CCCNc1cccc(C(F)(F)F)c1", "product": "CCC[N-]c1cccc(C(F)(F)F)c1", "deprotonation_enthalpy_kcal_per_mol": 354.3}
{"substituent": "H", "molecule": "CNc1cccc(C(F)(F)F)c1", "product": "C[N-]c1cccc(C(F)(F)F)c1", "deprotonation_enthalpy_kcal_per_mol": 356.1}